**Calculated effects of one substituent (gas phase, 298.15 K, from a machine-learned potential, ±0.6 kcal/mol)**

**Bond dissociation enthalpy**

substituent	molecule	product	bond dissociation enthalpy (kcal/mol)
ethyl	CCc1nc2ccc(N)cc2[nH]1	CCc1nc2[c]cc(N)cc2[nH]1 + [H]	113.9
isopropyl	CC(C)c1nc2ccc(N)cc2[nH]1	CC(C)c1nc2[c]cc(N)cc2[nH]1 + [H]	114.1
cyclopropyl	Nc1ccc2nc(C3CC3)[nH]c2c1	Nc1c[c]c2nc(C3CC3)[nH]c2c1 + [H]	114.2
benzyl	Nc1ccc2nc(Cc3ccccc3)[nH]c2c1	Nc1c[c]c2nc(Cc3ccccc3)[nH]c2c1 + [H]	114.2
amino	Nc1ccc2nc(N)[nH]c2c1	Nc1c[c]c2nc(N)[nH]c2c1 + [H]	114.2
methyl	Cc1nc2ccc(N)cc2[nH]1	Cc1nc2[c]cc(N)cc2[nH]1 + [H]	114.2
acetamido	CC(=O)Nc1nc2ccc(N)cc2[nH]1	CC(=O)Nc1nc2[c]cc(N)cc2[nH]1 + [H]	114.3
methoxy	COc1nc2ccc(N)cc2[nH]1	COc1nc2[c]cc(N)cc2[nH]1 + [H]	114.3
methylthio	CSc1nc2ccc(N)cc2[nH]1	CSc1nc2[c]cc(N)cc2[nH]1 + [H]	114.3
H	Nc1ccc2nc[nH]c2c1	Nc1c[c]c2nc[nH]c2c1 + [H]	114.3
vinyl	C=Cc1nc2ccc(N)cc2[nH]1	C=Cc1nc2[c]cc(N)cc2[nH]1 + [H]	114.4
mercapto	Nc1ccc2nc(S)[nH]c2c1	Nc1c[c]c2nc(S)[nH]c2c1 + [H]	114.5
acetoxy	CC(=O)Oc1nc2ccc(N)cc2[nH]1	CC(=O)Oc1nc2[c]cc(N)cc2[nH]1 + [H]	114.5
carbamoyl	NC(=O)c1nc2ccc(N)cc2[nH]1	NC(=O)c1nc2[c]cc(N)cc2[nH]1 + [H]	114.5
acetyl	CC(=O)c1nc2ccc(N)cc2[nH]1	CC(=O)c1nc2[c]cc(N)cc2[nH]1 + [H]	114.6
methoxycarbonyl	COC(=O)c1nc2ccc(N)cc2[nH]1	COC(=O)c1nc2[c]cc(N)cc2[nH]1 + [H]	114.6
carboxy	Nc1ccc2nc(C(=O)O)[nH]c2c1	Nc1c[c]c2nc(C(=O)O)[nH]c2c1 + [H]	114.8
trifluoromethyl	Nc1ccc2nc(C(F)(F)F)[nH]c2c1	Nc1c[c]c2nc(C(F)(F)F)[nH]c2c1 + [H]	114.8
cyano	N#Cc1nc2ccc(N)cc2[nH]1	N#Cc1nc2[c]cc(N)cc2[nH]1 + [H]	114.9
nitro	Nc1ccc2nc([N+](=O)[O-])[nH]c2c1	Nc1c[c]c2nc([N+](=O)[O-])[nH]c2c1 + [H]	115.1

**Esterification with methanol with CO**

substituent	molecule	product	reaction enthalpy (kcal/mol)
bromo	CC(C)C(CBr)C(=O)O	COC(=O)C(CBr)C(C)C + O	-5.6
2-oxopropyl	CC(=O)CCC(C(=O)O)C(C)C	COC(=O)C(CCC(C)=O)C(C)C + O	-5.3
ethyl	CCCC(C(=O)O)C(C)C	CCCC(C(=O)OC)C(C)C + O	-5.2
aminomethyl	CC(C)C(CCN)C(=O)O	COC(=O)C(CCN)C(C)C + O	-5.1
H	CC(C)C(C)C(=O)O	COC(=O)C(C)C(C)C + O	-5.1
dimethylamino	CC(C)C(CN(C)C)C(=O)O	COC(=O)C(CN(C)C)C(C)C + O	-3.9

**Loss of hydrogen from the alcohol**

substituent	molecule	product	reaction enthalpy (kcal/mol)
aminomethyl	[N-]=[N+]=NC(=O)CC(O)CCN	[N-]=[N+]=NC(=O)CC(=O)CCN + [H][H]	16.5
tert-butyl	CC(C)(C)CC(O)CC(=O)N=[N+]=[N-]	CC(C)(C)CC(=O)CC(=O)N=[N+]=[N-] + [H][H]	17.1
ethyl	CCCC(O)CC(=O)N=[N+]=[N-]	CCCC(=O)CC(=O)N=[N+]=[N-] + [H][H]	17.4
phenyl	[N-]=[N+]=NC(=O)CC(O)Cc1ccccc1	[N-]=[N+]=NC(=O)CC(=O)Cc1ccccc1 + [H][H]	18.0
H	CC(O)CC(=O)N=[N+]=[N-]	CC(=O)CC(=O)N=[N+]=[N-] + [H][H]	18.3
acetyl	CC(=O)CC(O)CC(=O)N=[N+]=[N-]	CC(=O)CC(=O)CC(=O)N=[N+]=[N-] + [H][H]	18.8
formyl	[N-]=[N+]=NC(=O)CC(O)CC=O	[N-]=[N+]=NC(=O)CC(=O)CC=O + [H][H]	19.3
carboxy	[N-]=[N+]=NC(=O)CC(O)CC(=O)O	[N-]=[N+]=NC(=O)CC(=O)CC(=O)O + [H][H]	19.5